Bonds broken and formed (computed, isolated molecules, 298.15 K, bond dissociation enthalpies in kJ/mol, machine-learned potential, ±3 kJ/mol)

CC(C)(C)c1cccc(C(=O)CN)c1 + Cl (hydrogen chloride) -> CC(C)(C)c1cccc(C(=O)CCl)c1 + N (ammonia)
Broken: C-N in CC(C)(C)c1cccc(C(=O)CN)c1 339, Cl-H in Cl (hydrogen chloride) 431
Formed: C-Cl in CC(C)(C)c1cccc(C(=O)CCl)c1 318, N-H in N (ammonia) 449
ΔH = 770 - 767 = 3 kJ/mol